Conformers, calculated (gas phase, atoms numbered as in the SMILES, hydrogens last, ±0.004 eV):

C=C(/C=C\c1ccc(F)cc1)c1ccccc1

| conformer | shape | ΔE (eV) |
| --- | --- | --- |
| 1 | C1-C2-C3-C4 156°; C3-C4-C5-C6 140°; C1-C2-C12-C13 -44° | 0.000 |
| 2 | C1-C2-C3-C4 -57°; C3-C4-C5-C6 -37°; C1-C2-C12-C13 150° | 0.052 |
| 3 | C1-C2-C3-C4 55°; C3-C4-C5-C6 -144°; C1-C2-C12-C13 27° | 0.053 |
| 4 | C1-C2-C3-C4 52°; C3-C4-C5-C6 -142°; C1-C2-C12-C13 28° | 0.054 |

C=C(C)[C@@H](CN)COC

| conformer | shape | ΔE (eV) |
| --- | --- | --- |
| 1 | C1-C2-C4-C5 102°; C2-C4-C5-N6 -63°; C4-C5-N6-H18 -64°; C2-C4-C7-O8 55°; C4-C7-O8-C9 -180° | 0.000 |
| 2 | C1-C2-C4-C5 105°; C2-C4-C5-N6 -66°; C4-C5-N6-H18 59°; C2-C4-C7-O8 47°; C4-C7-O8-C9 67° | 0.009 |
| 3 | C1-C2-C4-C5 105°; C2-C4-C5-N6 -64°; C4-C5-N6-H18 53°; C2-C4-C7-O8 48°; C4-C7-O8-C9 67° | 0.014 |
| 4 | C1-C2-C4-C5 -42°; C2-C4-C5-N6 -59°; C4-C5-N6-H18 -177°; C2-C4-C7-O8 60°; C4-C7-O8-C9 -178° | 0.029 |
| 5 | C1-C2-C4-C5 135°; C2-C4-C5-N6 -53°; C4-C5-N6-H18 -55°; C2-C4-C7-O8 176°; C4-C7-O8-C9 180° | 0.032 |

O=S(=O)(NC1CCCC1)[C@@H]1CCC[C@@H]1OC(F)(F)F

| conformer | shape | ΔE (eV) |
| --- | --- | --- |
| 1 | O1-S2-N4-C5 -45°; S2-N4-C5-C6 -160°; O1-S2-C10-C11 -62°; C13-C14-O15-C16 97°; C14-O15-C16-F17 -56°; hydrogen bond N4-H···O15 2.26 Å | 0.000 |
| 2 | O1-S2-N4-C5 -8°; S2-N4-C5-C6 -71°; O1-S2-C10-C11 -60°; C13-C14-O15-C16 145°; C14-O15-C16-F17 171° | 0.021 |
| 3 | O1-S2-N4-C5 -20°; S2-N4-C5-C6 170°; O1-S2-C10-C11 -61°; C13-C14-O15-C16 97°; C14-O15-C16-F17 -63° | 0.022 |
| 4 | O1-S2-N4-C5 134°; S2-N4-C5-C6 -76°; O1-S2-C10-C11 -60°; C13-C14-O15-C16 143°; C14-O15-C16-F17 -65° | 0.022 |
| 5 | O1-S2-N4-C5 -141°; S2-N4-C5-C6 82°; O1-S2-C10-C11 177°; C13-C14-O15-C16 103°; C14-O15-C16-F17 -177° | 0.091 |